A relaxed molecule: computed positions (Å); atoms in no particular order

H1: at (-1.364, -2.693, -0.294)
H2: at (2.270, 1.404, -0.309)
C3: at (-0.847, 2.236, 0.707)
H4: at (-1.505, 0.001, -1.748)
C5: at (-1.589, 1.439, -0.160)
C6: at (0.541, 2.236, 0.648)
O7: at (0.078, -2.476, -2.277)
C8: at (-0.933, 0.631, -1.077)
H9: at (-1.694, -2.198, 1.399)
H10: at (1.520, -3.287, -0.384)
C11: at (0.462, 0.613, -1.139)
C12: at (1.190, 1.423, -0.273)
H13: at (0.780, -0.223, -3.105)
C14: at (-1.565, 3.128, 1.675)
F15: at (-0.787, 3.492, 2.697)
H16: at (2.380, -1.127, 0.887)
O17: at (2.554, -1.550, 0.031)
C18: at (1.368, -2.206, -0.296)
H19: at (2.224, -0.190, -2.058)
O20: at (0.655, -1.279, 1.749)
C21: at (1.148, -0.341, -2.088)
C22: at (0.812, -1.749, -1.648)
C23: at (-0.989, -2.676, 0.726)
H24: at (1.110, 2.854, 1.326)
H25: at (-0.848, -3.713, 1.035)
F26: at (-1.988, 4.256, 1.085)
H27: at (-2.668, 1.445, -0.110)
F28: at (-2.648, 2.532, 2.187)
C29: at (0.331, -1.979, 0.815)

Bonds of each atom but hydrogen, with their lengths:
C3: C5 1.392, C6 1.389, C14 1.499
C5: C3 1.392, C8 1.387, H27 1.080
C6: C3 1.389, C12 1.389, H24 1.080
O7: C22 1.210
C8: H4 1.084, C5 1.387, C11 1.396
C11: C8 1.396, C12 1.391, C21 1.510
C12: H2 1.081, C6 1.389, C11 1.391
C14: C3 1.499, F15 1.335, F26 1.341, F28 1.338
F15: C14 1.335
O17: H16 0.971, C18 1.394
C18: H10 1.095, O17 1.394, C22 1.532, C29 1.537
O20: C29 1.211
C21: C11 1.510, H13 1.088, H19 1.087, C22 1.513
C22: O7 1.210, C18 1.532, C21 1.513
C23: H1 1.087, H9 1.086, H25 1.091, C29 1.495
F26: C14 1.341
F28: C14 1.338
C29: C18 1.537, O20 1.211, C23 1.495

Double bonds: O7=C22, O20=C29
Aromatic bonds: C3:C5, C3:C6, C5:C8, C6:C12, C8:C11, C11:C12

SMILES: CC(=O)[C@H](O)C(=O)Cc1ccc(C(F)(F)F)cc1

Atoms in the order of the SMILES: C23, C29, O20, C18, O17, C22, O7, C21, C11, C12, C6, C3, C14, F28, F15, F26, C5, C8